**Computed enthalpies of homolysis (isolated molecules, 298.15 K, some bonds left out, from a machine-learned potential, ±0.02 eV)**

NC(=O)C1CCCC(OO)C1:

bond: radicals formed; enthalpy of homolysis (eV)
- N-H: [NH]C(=O)C1CCCC(OO)C1 + [H]; 4.859
- C-H: NC(=O)C1[CH]CCC(OO)C1 + [H]; 4.340
- C-H: NC(=O)C1CC[CH]C(OO)C1 + [H]; 4.321
- C-H: NC(=O)C1C[CH]CC(OO)C1 + [H]; 4.296
- C-H: NC(=O)C1[CH]C(OO)CCC1 + [H]; 4.256
- C-N: [NH2] + O=[C]C1CCCC(OO)C1; 4.208
- C-H: NC(=O)[C]1CCCC(OO)C1 + [H]; 3.965
- C-C: N[C]=O + OOC1C[CH]CCC1; 3.756
- O-H: NC(=O)C1CCCC(O[O])C1 + [H]; 3.687
- C-O: NC(=O)C1C[CH]CCC1 + [O]O; 3.129
- O-O: NC(=O)C1CCCC([O])C1 + [OH]; 1.962

NC1CCCC(Br)C1:

- N-H: [NH]C1CCCC(Br)C1 + [H]; 4.363
- C-H: NC1[CH]CCC(Br)C1 + [H]; 4.328
- C-H: NC1C[CH]CC(Br)C1 + [H]; 4.294
- C-H: NC1CCC[C](Br)C1 + [H]; 4.224
- C-H: NC1[CH]C(Br)CCC1 + [H]; 4.201
- C-H: NC1CC[CH]C(Br)C1 + [H]; 4.164
- C-H: N[C]1CCCC(Br)C1 + [H]; 3.940
- C-N: [NH2] + BrC1C[CH]CCC1; 3.745
- C-Br: NC1C[CH]CCC1 + [Br]; 3.117